Bond lengths and angles, calculated (isolated molecules, atoms numbered as in the SMILES, hydrogens last):

CC(C)(C)[C@@H]1C[C@H]([C@H](O)[C@@H]2CCS[C@]2(C#N)C[N+](=O)[O-])C1

| bond | length (Å) |
| --- | --- |
| C1-C2 | 1.528 |
| C2-C3 | 1.528 |
| C2-C4 | 1.527 |
| C2-C5 | 1.527 |
| C5-C6 | 1.547 |
| C6-C7 | 1.544 |
| C7-C8 | 1.512 |
| C8-O9 | 1.425 |
| C8-C10 | 1.526 |
| C10-C11 | 1.524 |
| C11-C12 | 1.516 |
| C12-S13 | 1.820 |
| S13-C14 | 1.847 |
| C14-C15 | 1.467 |
| C15#N16 | 1.157 |
| C14-C17 | 1.527 |
| C17-N18 | 1.500 |
| N18=O19 | 1.219 |
| N18-O20 | 1.219 |
| C7-C21 | 1.548 |
| C21-C5 | 1.548 |
| C14-C10 | 1.560 |
| C1-H22 | 1.091 |
| C1-H23 | 1.091 |
| C1-H24 | 1.091 |
| C3-H25 | 1.091 |
| C3-H26 | 1.091 |
| C3-H27 | 1.091 |
| C4-H28 | 1.090 |
| C4-H29 | 1.090 |
| C4-H30 | 1.091 |
| C5-H31 | 1.094 |
| C6-H32 | 1.087 |
| C6-H33 | 1.092 |
| C7-H34 | 1.091 |
| C8-H35 | 1.099 |
| O9-H36 | 0.960 |
| C10-H37 | 1.094 |
| C11-H38 | 1.089 |
| C11-H39 | 1.090 |
| C12-H40 | 1.087 |
| C12-H41 | 1.089 |
| C17-H42 | 1.083 |
| C17-H43 | 1.087 |
| C21-H44 | 1.089 |
| C21-H45 | 1.093 |

| angle | value (degrees) |
| --- | --- |
| C1-C2-C3 | 109.7 |
| C1-C2-C4 | 109.0 |
| C1-C2-C5 | 108.2 |
| C3-C2-C4 | 109.0 |
| C3-C2-C5 | 108.4 |
| C4-C2-C5 | 112.5 |
| C2-C5-C6 | 121.1 |
| C2-C5-C21 | 121.1 |
| C6-C5-C21 | 88.5 |
| C5-C6-C7 | 88.2 |
| C6-C7-C8 | 117.9 |
| C6-C7-C21 | 88.6 |
| C8-C7-C21 | 116.6 |
| C7-C8-O9 | 111.7 |

CC(C)(C)[C@@H]1C[C@@H]([C@H](O)[C@H]2CCS[C@@]2(C#N)C[N+](=O)[O-])C1

| bond | length (Å) |
| --- | --- |
| C1-C2 | 1.528 |
| C2-C3 | 1.529 |
| C2-C4 | 1.528 |
| C2-C5 | 1.533 |
| C5-C6 | 1.553 |
| C6-C7 | 1.548 |
| C7-C8 | 1.512 |
| C8-O9 | 1.425 |
| C8-C10 | 1.523 |
| C10-C11 | 1.522 |
| C11-C12 | 1.519 |
| C12-S13 | 1.824 |
| S13-C14 | 1.839 |
| C14-C15 | 1.466 |
| C15#N16 | 1.157 |
| C14-C17 | 1.525 |
| C17-N18 | 1.499 |
| N18=O19 | 1.219 |
| N18-O20 | 1.219 |
| C7-C21 | 1.545 |
| C21-C5 | 1.551 |
| C14-C10 | 1.556 |
| C1-H22 | 1.091 |
| C1-H23 | 1.091 |
| C1-H24 | 1.091 |
| C3-H25 | 1.091 |
| C3-H26 | 1.091 |
| C3-H27 | 1.090 |
| C4-H28 | 1.091 |
| C4-H29 | 1.091 |
| C4-H30 | 1.091 |
| C5-H31 | 1.091 |
| C6-H32 | 1.089 |
| C6-H33 | 1.092 |
| C7-H34 | 1.090 |
| C8-H35 | 1.100 |
| O9-H36 | 0.960 |
| C10-H37 | 1.094 |
| C11-H38 | 1.090 |
| C11-H39 | 1.089 |
| C12-H40 | 1.089 |
| C12-H41 | 1.087 |
| C17-H42 | 1.088 |
| C17-H43 | 1.083 |
| C21-H44 | 1.091 |
| C21-H45 | 1.089 |

| angle | value (degrees) |
| --- | --- |
| C1-C2-C3 | 109.1 |
| C1-C2-C4 | 109.0 |
| C1-C2-C5 | 108.5 |
| C3-C2-C4 | 109.1 |
| C3-C2-C5 | 112.6 |
| C4-C2-C5 | 108.5 |
| C2-C5-C6 | 116.5 |
| C2-C5-C21 | 116.6 |
| C6-C5-C21 | 88.8 |
| C5-C6-C7 | 89.5 |
| C6-C7-C8 | 116.5 |
| C6-C7-C21 | 89.2 |
| C8-C7-C21 | 117.1 |
| C7-C8-O9 | 111.1 |

CC(C)(C)[C@H]1C[C@](C)(S(C)(=O)=O)[C@](CNN)(C(C)(C)C)N1

| bond | length (Å) |
| --- | --- |
| C1-C2 | 1.529 |
| C2-C3 | 1.529 |
| C2-C4 | 1.526 |
| C2-C5 | 1.538 |
| C5-C6 | 1.519 |
| C6-C7 | 1.542 |
| C7-C8 | 1.532 |
| C7-S9 | 1.833 |
| S9-C10 | 1.782 |
| S9=O11 | 1.438 |
| S9=O12 | 1.439 |
| C7-C13 | 1.617 |
| C13-C14 | 1.552 |
| C14-N15 | 1.457 |
| N15-N16 | 1.428 |
| C13-C17 | 1.585 |
| C17-C18 | 1.547 |
| C17-C19 | 1.532 |
| C17-C20 | 1.537 |
| C13-N21 | 1.481 |
| N21-C5 | 1.468 |
| C1-H22 | 1.092 |
| C1-H23 | 1.091 |
| C1-H24 | 1.091 |
| C3-H25 | 1.091 |
| C3-H26 | 1.091 |
| C3-H27 | 1.092 |
| C4-H28 | 1.091 |
| C4-H29 | 1.090 |
| C4-H30 | 1.090 |
| C5-H31 | 1.095 |
| C6-H32 | 1.089 |
| C6-H33 | 1.087 |
| C8-H34 | 1.085 |
| C8-H35 | 1.088 |
| C8-H36 | 1.088 |
| C10-H37 | 1.088 |
| C10-H38 | 1.084 |
| C10-H39 | 1.084 |
| C14-H40 | 1.089 |
| C14-H41 | 1.092 |
| N15-H42 | 1.011 |
| N16-H43 | 1.019 |
| N16-H44 | 1.011 |
| C18-H45 | 1.087 |
| C18-H46 | 1.090 |
| C18-H47 | 1.089 |
| C19-H48 | 1.090 |
| C19-H49 | 1.091 |
| C19-H50 | 1.086 |
| C20-H51 | 1.090 |
| C20-H52 | 1.082 |
| C20-H53 | 1.090 |
| N21-H54 | 1.008 |

| angle | value (degrees) |
| --- | --- |
| C1-C2-C3 | 108.9 |
| C1-C2-C4 | 108.7 |
| C1-C2-C5 | 107.9 |
| C3-C2-C4 | 109.5 |
| C3-C2-C5 | 108.2 |
| C4-C2-C5 | 113.4 |
| C2-C5-C6 | 116.5 |
| C2-C5-N21 | 113.3 |
| C6-C5-N21 | 102.9 |
| C5-C6-C7 | 104.9 |
| C6-C7-C8 | 112.2 |
| C6-C7-S9 | 106.1 |
| C6-C7-C13 | 101.5 |
| C8-C7-S9 | 104.5 |

CC(C)(C)[C@H]1C[C@](C)(S(C)(=O)=O)[C@@](CNN)(C(C)(C)C)N1

| bond | length (Å) |
| --- | --- |
| C1-C2 | 1.529 |
| C2-C3 | 1.524 |
| C2-C4 | 1.528 |
| C2-C5 | 1.539 |
| C5-C6 | 1.520 |
| C6-C7 | 1.535 |
| C7-C8 | 1.526 |
| C7-S9 | 1.850 |
| S9-C10 | 1.776 |
| S9=O11 | 1.438 |
| S9=O12 | 1.442 |
| C7-C13 | 1.593 |
| C13-C14 | 1.569 |
| C14-N15 | 1.459 |
| N15-N16 | 1.434 |
| C13-C17 | 1.592 |
| C17-C18 | 1.536 |
| C17-C19 | 1.532 |
| C17-C20 | 1.540 |
| C13-N21 | 1.478 |
| N21-C5 | 1.462 |
| C1-H22 | 1.090 |
| C1-H23 | 1.091 |
| C1-H24 | 1.092 |
| C3-H25 | 1.088 |
| C3-H26 | 1.091 |
| C3-H27 | 1.091 |
| C4-H28 | 1.091 |
| C4-H29 | 1.091 |
| C4-H30 | 1.092 |
| C5-H31 | 1.097 |
| C6-H32 | 1.089 |
| C6-H33 | 1.087 |
| C8-H34 | 1.090 |
| C8-H35 | 1.085 |
| C8-H36 | 1.084 |
| C10-H37 | 1.085 |
| C10-H38 | 1.088 |
| C10-H39 | 1.085 |
| C14-H40 | 1.094 |
| C14-H41 | 1.082 |
| N15-H42 | 1.013 |
| N16-H43 | 1.016 |
| N16-H44 | 1.010 |
| C18-H45 | 1.086 |
| C18-H46 | 1.091 |
| C18-H47 | 1.089 |
| C19-H48 | 1.091 |
| C19-H49 | 1.086 |
| C19-H50 | 1.088 |
| C20-H51 | 1.088 |
| C20-H52 | 1.088 |
| C20-H53 | 1.090 |
| N21-H54 | 1.013 |

| angle | value (degrees) |
| --- | --- |
| C1-C2-C3 | 108.7 |
| C1-C2-C4 | 109.0 |
| C1-C2-C5 | 107.7 |
| C3-C2-C4 | 109.5 |
| C3-C2-C5 | 113.4 |
| C4-C2-C5 | 108.4 |
| C2-C5-C6 | 116.9 |
| C2-C5-N21 | 113.5 |
| C6-C5-N21 | 101.9 |
| C5-C6-C7 | 103.7 |
| C6-C7-C8 | 113.2 |
| C6-C7-S9 | 108.1 |
| C6-C7-C13 | 102.2 |
| C8-C7-S9 | 103.1 |

CC(C)(C)[C@H]1C[C@H](/C=N/O)[C@]2(C)CCCCN(C[C@@H]3CCCS3)[C@@H]12

| bond | length (Å) |
| --- | --- |
| C1-C2 | 1.534 |
| C2-C3 | 1.527 |
| C2-C4 | 1.530 |
| C2-C5 | 1.550 |
| C5-C6 | 1.544 |
| C6-C7 | 1.530 |
| C7-C8 | 1.498 |
| C8=N9 | 1.273 |
| N9-O10 | 1.407 |
| C7-C11 | 1.561 |
| C11-C12 | 1.533 |
| C11-C13 | 1.536 |
| C13-C14 | 1.524 |
| C14-C15 | 1.523 |
| C15-C16 | 1.532 |
| C16-N17 | 1.458 |
| N17-C18 | 1.458 |
| C18-C19 | 1.527 |
| C19-C20 | 1.531 |
| C20-C21 | 1.524 |
| C21-C22 | 1.522 |
| C22-S23 | 1.824 |
| N17-C24 | 1.472 |
| C24-C5 | 1.573 |
| C24-C11 | 1.554 |
| S23-C19 | 1.830 |
| C1-H25 | 1.091 |
| C1-H26 | 1.089 |
| C1-H27 | 1.092 |
| C3-H28 | 1.090 |
| C3-H29 | 1.092 |
| C3-H30 | 1.089 |
| C4-H31 | 1.086 |
| C4-H32 | 1.094 |
| C4-H33 | 1.092 |
| C5-H34 | 1.094 |
| C6-H35 | 1.087 |
| C6-H36 | 1.090 |
| C7-H37 | 1.094 |
| C8-H38 | 1.088 |
| O10-H39 | 0.959 |
| C12-H40 | 1.085 |
| C12-H41 | 1.084 |
| C12-H42 | 1.093 |
| C13-H43 | 1.095 |
| C13-H44 | 1.094 |
| C14-H45 | 1.093 |
| C14-H46 | 1.092 |
| C15-H47 | 1.095 |
| C15-H48 | 1.093 |
| C16-H49 | 1.088 |
| C16-H50 | 1.090 |
| C18-H51 | 1.105 |
| C18-H52 | 1.092 |
| C19-H53 | 1.089 |
| C20-H54 | 1.092 |
| C20-H55 | 1.091 |
| C21-H56 | 1.091 |
| C21-H57 | 1.090 |
| C22-H58 | 1.089 |
| C22-H59 | 1.088 |
| C24-H60 | 1.100 |

| angle | value (degrees) |
| --- | --- |
| C1-C2-C3 | 108.9 |
| C1-C2-C4 | 106.7 |
| C1-C2-C5 | 108.1 |
| C3-C2-C4 | 108.4 |
| C3-C2-C5 | 113.8 |
| C4-C2-C5 | 110.6 |
| C2-C5-C6 | 113.5 |
| C2-C5-C24 | 121.4 |
| C6-C5-C24 | 103.1 |
| C5-C6-C7 | 106.8 |
| C6-C7-C8 | 113.6 |
| C6-C7-C11 | 103.5 |
| C8-C7-C11 | 113.3 |
| C7-C8-N9 | 121.1 |

CC(C)(C)[C@H]1C[C@H](/C=N/O)[C@@]2(C)CCCCN(C[C@@H]3CCCS3)[C@@H]12

| bond | length (Å) |
| --- | --- |
| C1-C2 | 1.529 |
| C2-C3 | 1.525 |
| C2-C4 | 1.531 |
| C2-C5 | 1.541 |
| C5-C6 | 1.538 |
| C6-C7 | 1.543 |
| C7-C8 | 1.494 |
| C8=N9 | 1.272 |
| N9-O10 | 1.408 |
| C7-C11 | 1.563 |
| C11-C12 | 1.537 |
| C11-C13 | 1.536 |
| C13-C14 | 1.530 |
| C14-C15 | 1.525 |
| C15-C16 | 1.528 |
| C16-N17 | 1.460 |
| N17-C18 | 1.459 |
| C18-C19 | 1.531 |
| C19-C20 | 1.529 |
| C20-C21 | 1.524 |
| C21-C22 | 1.521 |
| C22-S23 | 1.822 |
| N17-C24 | 1.467 |
| C24-C5 | 1.548 |
| C24-C11 | 1.566 |
| S23-C19 | 1.834 |
| C1-H25 | 1.091 |
| C1-H26 | 1.090 |
| C1-H27 | 1.092 |
| C3-H28 | 1.085 |
| C3-H29 | 1.091 |
| C3-H30 | 1.092 |
| C4-H31 | 1.091 |
| C4-H32 | 1.091 |
| C4-H33 | 1.092 |
| C5-H34 | 1.094 |
| C6-H35 | 1.090 |
| C6-H36 | 1.087 |
| C7-H37 | 1.093 |
| C8-H38 | 1.089 |
| O10-H39 | 0.959 |
| C12-H40 | 1.091 |
| C12-H41 | 1.090 |
| C12-H42 | 1.088 |
| C13-H43 | 1.093 |
| C13-H44 | 1.092 |
| C14-H45 | 1.094 |
| C14-H46 | 1.091 |
| C15-H47 | 1.094 |
| C15-H48 | 1.093 |
| C16-H49 | 1.092 |
| C16-H50 | 1.093 |
| C18-H51 | 1.090 |
| C18-H52 | 1.096 |
| C19-H53 | 1.088 |
| C20-H54 | 1.092 |
| C20-H55 | 1.090 |
| C21-H56 | 1.090 |
| C21-H57 | 1.090 |
| C22-H58 | 1.089 |
| C22-H59 | 1.087 |
| C24-H60 | 1.092 |

| angle | value (degrees) |
| --- | --- |
| C1-C2-C3 | 108.6 |
| C1-C2-C4 | 108.8 |
| C1-C2-C5 | 108.7 |
| C3-C2-C4 | 108.1 |
| C3-C2-C5 | 114.7 |
| C4-C2-C5 | 107.7 |
| C2-C5-C6 | 117.6 |
| C2-C5-C24 | 120.4 |
| C6-C5-C24 | 106.2 |
| C5-C6-C7 | 105.7 |
| C6-C7-C8 | 115.9 |
| C6-C7-C11 | 106.7 |
| C8-C7-C11 | 112.4 |
| C7-C8-N9 | 122.1 |